# Cd clusters, the lowest found of each size (errors not measured), computed

cluster,shape,neighbours per atom,energy per atom above Cd13 (kcal/mol)
Cd3,flat,2.0,6.1
Cd4,round,3.0,4.1
Cd5,long,3.6,3.9
Cd6,compact,3.7,3.6
Cd7,long,3.4,3.1
Cd8,compact,4.2,2.5
Cd9,round,4.7,1.1
Cd10,round,4.8,0.5
Cd11,compact,4.9,0.4
Cd12,compact,4.5,0.3
Cd13,compact,4.6,0.0

# Cu12 clusters (±0.05 eV)

isomer  shape    relative energy (eV)
A       compact  0.0
B       compact  0.2
C       compact  0.2
D       compact  0.2
E       compact  0.3
F       compact  0.3

Isomer A (Å):
12
Cu12
Cu      1.457     -3.024      2.072
Cu      1.770      1.627      0.135
Cu      0.213      1.447     -1.747
Cu     -2.024      0.684     -1.100
Cu      0.585     -2.274     -0.054
Cu     -0.312     -1.432      2.071
Cu     -0.155      0.243      0.302
Cu     -1.783     -1.593      0.148
Cu     -0.901     -3.608      1.310
Cu      1.768     -0.409     -1.123
Cu     -0.454     -0.961     -1.846
Cu      1.875     -0.685      1.335

Isomer B (Å):
Cu 0.646 -0.141 1.799
Cu 0.356 -2.331 0.935
Cu 0.339 1.738 -1.800
Cu 1.750 1.271 0.082
Cu -1.807 0.531 -1.257
Cu -1.540 0.670 2.650
Cu -0.601 1.546 0.542
Cu 2.285 0.155 -2.020
Cu 2.351 -1.087 0.100
Cu -0.881 -1.695 2.914
Cu -1.553 -0.764 0.784
Cu 0.292 -0.487 -0.820

Isomer C (Å):
Cu 0.291 0.910 1.271
Cu -2.058 -1.284 -0.955
Cu 0.172 -0.210 -0.879
Cu 1.553 -1.132 0.854
Cu -2.324 -3.049 0.692
Cu 2.213 0.972 -0.209
Cu -0.105 -2.566 -0.400
Cu -1.849 0.907 0.085
Cu -3.349 -0.885 1.033
Cu -0.948 -1.133 1.332
Cu 0.152 2.175 -0.757
Cu -3.925 0.228 -0.986